Calculated enthalpies of isomers (gas phase, 298.15 K)

C12H16N2O3 (±0.03 eV):

isomer: relative enthalpy (eV)
- CC(=O)OCNC(=O)NCCc1ccccc1: 0.000
- COC(=O)CNC(=O)NCCc1ccccc1: 0.311
- CC(C)CC(=N)OCc1ccc([N+](=O)[O-])cc1: 3.935

C4H9NO2S (±0.008 eV):

- C[S@](=O)/C=C(\O)CN: 0.000
- C[S@](=O)/C=C(/O)CN: 0.209

C6H8BrCl (±0.008 eV):

- ClC[C@H]1C[C@@H]1/C=C\Br: 0.000
- ClC[C@H]1C[C@H]1/C=C\Br: 0.057
- ClC[C@H]1C[C@@H]1/C=C/Br: 0.070
- ClC[C@H]1C[C@H]1/C=C/Br: 0.072

C5H12BrO2P (±0.008 eV):

- CP(C)[C@H](O)[C@@H](O)CBr: 0.000
- CP(C)[C@H](O)[C@H](O)CBr: 0.095

C9H15F2N3O4 (±0.03 eV):

- CC(=O)[C@]1(CN)C[C@H]([N+](=O)[O-])[C@@H](C(F)F)[C@@H]1NO: 0.000
- N[C@H]1CCCC[C@H]([N+](=O)[O-])[C@H](C(F)F)[C@H]1[N+](=O)[O-]: 1.309

C8H12O4S (±0.01 eV):

- C=C[C@H](OC(=O)CC(C)=O)[S@@](C)=O: 0.000
- C=C[C@H](OC(=O)CC(C)=O)[S@](C)=O: 0.075

C9H15NO3 (±0.01 eV):

- CC(=O)OC/C=C/C(=O)CN(C)C: 0.000
- CC(=O)OC/C=C\C(=O)CN(C)C: 0.022

C17H18 (±0.03 eV):

- CCc1cccc(/C=C/Cc2ccccc2)c1: 0.000
- C=Cc1cccc(CCCc2ccccc2)c1: 0.025
- C=CCCc1cccc(Cc2ccccc2)c1: 0.163
- Cc1ccc(Cc2cccc(C3CC3)c2)cc1: 0.312
- c1ccc(-c2cccc(CCC3CC3)c2)cc1: 0.347
- c1ccc(Cc2cccc(CC3CC3)c2)cc1: 0.441